Electron affinities of radicals (calculated, gas phase, 298.15 K, ±1.8 kJ/mol)

radical: anion | electron affinity (kJ/mol)
[NH]Nc1nnno1: [NH-]Nc1nnno1 | 149
C#CC1=N[N]CC1: C#CC1=N[N-]CC1 | 155
N[N]c1nnno1: N[N-]c1nnno1 | 227
COCCSCCC[O]: COCCSCCC[O-] | 233
[C]#CC1=NNCC1: [C-]#CC1=NNCC1 | 289